Computed reaction thermochemistry (isolated molecules, 298.15 K, ±0.03 eV)

reaction,ΔH (eV),ΔG (eV)
CN(C)C1CC(N)CCC1=O + ClCl ⇌ CN(C)C1CC(N)(Cl)CCC1=O + Cl,-1.576,-1.540
CN(C)C1CC(N)CCC1=O + CN ⇌ CN=C1CCC(N)CC1N(C)C + O,-0.007,0.046
CN(C)C1CC(N)CCC1=O + NO ⇌ CN(C)C1CC(N)CCC1=NO + O,-0.489,-0.418
CN(C)C1CC(N)CCC1=O + ClCl ⇌ CN(C)C1(Cl)CC(N)CCC1=O + Cl,-1.428,-1.392
CN(C)C1CC(N)CCC1=O + [H][H] ⇌ CN(C)C1CC(N)CCC1O,-0.787,-0.390
CN(C)C1CC(N)CCC1=O + C#N ⇌ CN(C)C1CC(N)CCC1(O)C#N,-0.675,-0.161
CN(C)C1CC(N)CCC1=O + O ⇌ CN(C)C1CC(N)CCC1(O)O,-0.394,0.136